## Conformers (computed, isolated molecules, atoms numbered as in the SMILES, hydrogens last, from a machine-learned potential, ±0.1 kcal/mol)

### C=C[C@@H](C)CNC(C)=O

| conformer | shape | relative energy (kcal/mol) |
| --- | --- | --- |
| 1 | C1-C2-C3-C4 129°; C2-C3-C5-N6 63°; C3-C5-N6-C7 81°; C5-N6-C7-C8 -172° | 0.00 |
| 2 | C1-C2-C3-C4 129°; C2-C3-C5-N6 62°; C3-C5-N6-C7 111°; C5-N6-C7-C8 -174° | 0.14 |
| 3 | C1-C2-C3-C4 -8°; C2-C3-C5-N6 -65°; C3-C5-N6-C7 -108°; C5-N6-C7-C8 177° | 0.40 |
| 4 | C1-C2-C3-C4 -4°; C2-C3-C5-N6 171°; C3-C5-N6-C7 -80°; C5-N6-C7-C8 177° | 0.92 |
| 5 | C1-C2-C3-C4 125°; C2-C3-C5-N6 178°; C3-C5-N6-C7 -79°; C5-N6-C7-C8 177° | 1.07 |

### O=CN(Cc1ccncc1)C[C@@H]1CO1

| conformer | shape | relative energy (kcal/mol) |
| --- | --- | --- |
| 1 | O1-C2-N3-C4 177°; C2-N3-C4-C5 120°; N3-C4-C5-C6 -63°; C2-N3-C11-C12 106°; N3-C11-C12-C13 146° | 0.00 |
| 2 | O1-C2-N3-C4 3°; C2-N3-C4-C5 97°; N3-C4-C5-C6 106°; C2-N3-C11-C12 126°; N3-C11-C12-C13 152° | 0.00 |
| 3 | O1-C2-N3-C4 176°; C2-N3-C4-C5 122°; N3-C4-C5-C6 123°; C2-N3-C11-C12 106°; N3-C11-C12-C13 145° | 0.01 |
| 4 | O1-C2-N3-C4 4°; C2-N3-C4-C5 -91°; N3-C4-C5-C6 69°; C2-N3-C11-C12 131°; N3-C11-C12-C13 155° | 0.86 |
| 5 | O1-C2-N3-C4 -3°; C2-N3-C4-C5 98°; N3-C4-C5-C6 -49°; C2-N3-C11-C12 -106°; N3-C11-C12-C13 -99° | 0.94 |

### C=C[C@@H](C)OC/C=C\C(C)C

| conformer | shape | relative energy (kcal/mol) |
| --- | --- | --- |
| 1 | C1-C2-C3-C4 116°; C2-C3-O5-C6 73°; C3-O5-C6-C7 76°; O5-C6-C7-C8 -117°; C7-C8-C9-C10 125° | 0.00 |
| 2 | C1-C2-C3-C4 -107°; C2-C3-O5-C6 78°; C3-O5-C6-C7 71°; O5-C6-C7-C8 -114°; C7-C8-C9-C10 -115° | 0.90 |
| 3 | C1-C2-C3-C4 120°; C2-C3-O5-C6 70°; C3-O5-C6-C7 175°; O5-C6-C7-C8 131°; C7-C8-C9-C10 116° | 1.24 |
| 4 | C1-C2-C3-C4 119°; C2-C3-O5-C6 69°; C3-O5-C6-C7 179°; O5-C6-C7-C8 71°; C7-C8-C9-C10 134° | 1.39 |
| 5 | C1-C2-C3-C4 118°; C2-C3-O5-C6 72°; C3-O5-C6-C7 -174°; O5-C6-C7-C8 -107°; C7-C8-C9-C10 -121° | 1.56 |

### CC(=O)O[C@@](O)(C#N)Cc1ccc(Cl)cc1

| conformer | shape | relative energy (kcal/mol) |
| --- | --- | --- |
| 1 | C1-C2-O4-C5 -177°; C2-O4-C5-O6 -59°; O4-C5-O6-H20 65°; O4-C5-C9-C10 -58°; C5-C9-C10-C11 91°; hydrogen bond O6-H···O3 2.04 Å | 0.00 |
| 2 | C1-C2-O4-C5 -179°; C2-O4-C5-O6 -55°; O4-C5-O6-H20 63°; O4-C5-C9-C10 61°; C5-C9-C10-C11 83°; hydrogen bond O6-H···O3 2.00 Å | 0.40 |
| 3 | C1-C2-O4-C5 176°; C2-O4-C5-O6 58°; O4-C5-O6-H20 -66°; O4-C5-C9-C10 -45°; C5-C9-C10-C11 -82°; hydrogen bond O6-H···O3 2.06 Å | 2.31 |
| 4 | C1-C2-O4-C5 180°; C2-O4-C5-O6 53°; O4-C5-O6-H20 -63°; O4-C5-C9-C10 -175°; C5-C9-C10-C11 91°; hydrogen bond O6-H···O3 1.98 Å | 3.41 |

### O=C[C@@H]1C(=O)OC[C@@H]1C1CC1

| conformer | shape | relative energy (kcal/mol) |
| --- | --- | --- |
| 1 | O1-C2-C3-C4 -152°; C7-C8-C9-C10 91° | 0.00 |
| 2 | O1-C2-C3-C4 95°; C7-C8-C9-C10 157° | 0.17 |
| 3 | O1-C2-C3-C4 159°; C7-C8-C9-C10 43° | 0.52 |
| 4 | O1-C2-C3-C4 -134°; C7-C8-C9-C10 158° | 1.75 |
| 5 | O1-C2-C3-C4 26°; C7-C8-C9-C10 -40° | 2.37 |

### O=C[C@@H]1C(=O)OC[C@H]1C1CC1

| conformer | shape | relative energy (kcal/mol) |
| --- | --- | --- |
| 1 | O1-C2-C3-C4 123°; C7-C8-C9-C10 -86° | 0.00 |
| 2 | O1-C2-C3-C4 120°; C7-C8-C9-C10 -91° | 0.49 |
| 3 | O1-C2-C3-C4 130°; C7-C8-C9-C10 -26° | 1.39 |
| 4 | O1-C2-C3-C4 126°; C7-C8-C9-C10 147° | 1.58 |
| 5 | O1-C2-C3-C4 118°; C7-C8-C9-C10 157° | 1.79 |